# Conformers, calculated (gas phase, atoms numbered as in the SMILES, hydrogens last, from a machine-learned potential, ±0.004 eV)

## CN(C)c1cccc2cc(S)[nH]c12

conformer: shape, energy above the lowest (eV)
- 1: C1-N2-C4-C5 -17°; C9-C10-S11-H24 -102°, 0.000
- 2: C1-N2-C4-C5 -17°; C9-C10-S11-H24 99°, 0.002
- 3: C1-N2-C4-C5 -74°; C9-C10-S11-H24 -102°, 0.184
- 4: C1-N2-C4-C5 -113°; C9-C10-S11-H24 2°, 0.262

## CC(C)[C@@H](Br)CCF

- 1: C1-C2-C4-Br5 62°; C2-C4-C6-C7 166°; C4-C6-C7-F8 -62°, 0.000
- 2: C1-C2-C4-Br5 -71°; C2-C4-C6-C7 167°; C4-C6-C7-F8 -63°, 0.024
- 3: C1-C2-C4-Br5 -65°; C2-C4-C6-C7 168°; C4-C6-C7-F8 -176°, 0.048
- 4: C1-C2-C4-Br5 164°; C2-C4-C6-C7 169°; C4-C6-C7-F8 -177°, 0.067
- 5: C1-C2-C4-Br5 -65°; C2-C4-C6-C7 62°; C4-C6-C7-F8 -76°, 0.068

## C=C[C@@H](CC(=O)O)[S@@](C)=O

- 1: C1-C2-C3-C4 130°; C2-C3-C4-C5 -144°; C3-C4-C5-O6 118°; C4-C5-O7-H17 -3°; C2-C3-S8-C9 82°; hydrogen bond O7-H···O10 1.69 Å, 0.000
- 2: C1-C2-C3-C4 119°; C2-C3-C4-C5 -75°; C3-C4-C5-O6 -23°; C4-C5-O7-H17 177°; C2-C3-S8-C9 74°, 0.005
- 3: C1-C2-C3-C4 123°; C2-C3-C4-C5 58°; C3-C4-C5-O6 6°; C4-C5-O7-H17 -178°; C2-C3-S8-C9 79°, 0.037
- 4: C1-C2-C3-C4 124°; C2-C3-C4-C5 -63°; C3-C4-C5-O6 125°; C4-C5-O7-H17 -180°; C2-C3-S8-C9 73°, 0.037
- 5: C1-C2-C3-C4 131°; C2-C3-C4-C5 -163°; C3-C4-C5-O6 32°; C4-C5-O7-H17 -179°; C2-C3-S8-C9 90°, 0.049